# Calculated reaction thermochemistry (gas phase, 298.15 K, ±0.6 kcal/mol)

{"reaction": "Cc1ccc(CC(N)(O)[SiH3])cc1 + methane (C) ⇌ CC(N)(O)[SiH3] + Cc1ccc(C)cc1", "delta_h_kcal_per_mol": 4.2}
{"reaction": "Cc1ccc(CC(N)(O)[SiH3])cc1 + nitric acid (O[N+](=O)[O-]) ⇌ Cc1ccc(CC(N)(O)[SiH3])c([N+](=O)[O-])c1 + water (O)", "delta_h_kcal_per_mol": -28.5}
{"reaction": "Cc1ccc(CC(N)(O)[SiH3])cc1 + chlorine (ClCl) ⇌ Cc1ccc(CC(N)(O)[SiH3])cc1Cl + hydrogen chloride (Cl)", "delta_h_kcal_per_mol": -30.5}
{"reaction": "Cc1ccc(CC(N)(O)[SiH3])cc1 + chlorine (ClCl) ⇌ Cc1ccc(CC(N)(O)[SiH3])c(Cl)c1 + hydrogen chloride (Cl)", "delta_h_kcal_per_mol": -29.2}
{"reaction": "Cc1ccc(CC(N)(O)[SiH3])cc1 + chlorine (ClCl) ⇌ NC(O)([SiH3])Cc1ccc(CCl)cc1 + hydrogen chloride (Cl)", "delta_h_kcal_per_mol": -27.3}
{"reaction": "Cc1ccc(CC(N)(O)[SiH3])cc1 + nitric acid (O[N+](=O)[O-]) ⇌ Cc1ccc(CC(N)(O)[SiH3])cc1[N+](=O)[O-] + water (O)", "delta_h_kcal_per_mol": -28.0}
{"reaction": "Cc1ccc(CC(N)(O)[SiH3])cc1 ⇌ Cc1ccc(C=C(N)[SiH3])cc1 + water (O)", "delta_h_kcal_per_mol": 5.5}
{"reaction": "Cc1ccc(CC(N)(O)[SiH3])cc1 + chlorine (ClCl) ⇌ Cc1ccc(C(Cl)C(N)(O)[SiH3])cc1 + hydrogen chloride (Cl)", "delta_h_kcal_per_mol": -30.6}
{"reaction": "N#CC(N)(O)CC(F)(F)F + water (O) ⇌ NC(=O)C(N)(O)CC(F)(F)F", "delta_h_kcal_per_mol": -27.0}
{"reaction": "N#CC(N)(O)CC(F)(F)F + chlorine (ClCl) ⇌ N#CC(N)(O)C(Cl)C(F)(F)F + hydrogen chloride (Cl)", "delta_h_kcal_per_mol": -22.2}
{"reaction": "N#CC(N)(O)CC(F)(F)F + methane (C) ⇌ CCC(N)(O)C#N + fluoroform (FC(F)F)", "delta_h_kcal_per_mol": 4.3}
{"reaction": "N#CC(N)(O)CC(F)(F)F ⇌ N#CC(N)=CC(F)(F)F + water (O)", "delta_h_kcal_per_mol": 8.4}
{"reaction": "N#CC(N)(O)CC(F)(F)F + methane (C) ⇌ CC(F)(F)F + CC(N)(O)C#N", "delta_h_kcal_per_mol": -3.6}
{"reaction": "N#CCC(N)(O)Br + ammonia (N) ⇌ N#CCC(N)(N)O + hydrogen bromide (Br)", "delta_h_kcal_per_mol": -2.7}
{"reaction": "N#CCC(N)(O)Br + hydrogen chloride (Cl) ⇌ N#CCC(N)(O)Cl + hydrogen bromide (Br)", "delta_h_kcal_per_mol": 1.5}
{"reaction": "N#CCC(N)(O)Br + water (O) ⇌ NC(=O)CC(N)(O)Br", "delta_h_kcal_per_mol": -21.4}
{"reaction": "N#CCC(N)(O)Br + chlorine (ClCl) ⇌ N#CC(Cl)C(N)(O)Br + hydrogen chloride (Cl)", "delta_h_kcal_per_mol": -21.5}
{"reaction": "N#CCC(N)(O)Br ⇌ N#CC=C(N)O + hydrogen bromide (Br)", "delta_h_kcal_per_mol": 6.8}
{"reaction": "N#CCC(N)(O)Br + methane (C) ⇌ acetonitrile (CC#N) + CC(N)(O)Br", "delta_h_kcal_per_mol": -1.5}
{"reaction": "N#CCC(N)(O)Br ⇌ N#CC=C(N)Br + water (O)", "delta_h_kcal_per_mol": 11.3}
{"reaction": "N#CCC(N)(O)Br + methane (C) ⇌ hydrogen cyanide (C#N) + CCC(N)(O)Br", "delta_h_kcal_per_mol": 6.3}